Conformers (calculated, gas phase, atoms numbered as in the SMILES, hydrogens last, machine-learned potential, ±0.4 kJ/mol)

C=C(C)CC(=O)CC(N)=O:

{"conformer": "1", "shape": "C1-C2-C4-C5 117°; C2-C4-C5-O6 110°; C4-C5-C7-C8 137°; C5-C7-C8-N9 43°; C7-C8-N9-H20 -17°; hydrogen bond N9-H···O6 2.03 Å", "delta_e_kj_per_mol": 0.0}
{"conformer": "2", "shape": "C1-C2-C4-C5 113°; C2-C4-C5-O6 117°; C4-C5-C7-C8 -149°; C5-C7-C8-N9 -39°; C7-C8-N9-H20 19°; hydrogen bond N9-H···O6 1.99 Å", "delta_e_kj_per_mol": 0.4}
{"conformer": "3", "shape": "C1-C2-C4-C5 113°; C2-C4-C5-O6 -8°; C4-C5-C7-C8 148°; C5-C7-C8-N9 36°; C7-C8-N9-H20 -16°; hydrogen bond N9-H···O6 1.98 Å", "delta_e_kj_per_mol": 1.6}
{"conformer": "4", "shape": "C1-C2-C4-C5 -111°; C2-C4-C5-O6 1°; C4-C5-C7-C8 138°; C5-C7-C8-N9 45°; C7-C8-N9-H20 -18°; hydrogen bond N9-H···O6 2.03 Å", "delta_e_kj_per_mol": 1.6}
{"conformer": "5", "shape": "C1-C2-C4-C5 -14°; C2-C4-C5-O6 108°; C4-C5-C7-C8 137°; C5-C7-C8-N9 41°; C7-C8-N9-H20 -175°; hydrogen bond N9-H···O6 2.02 Å", "delta_e_kj_per_mol": 2.8}

C=C(C)CC(=O)CCC(=O)O:

{"conformer": "1", "shape": "C1-C2-C4-C5 113°; C2-C4-C5-O6 122°; C4-C5-C7-C8 -161°; C5-C7-C8-C9 67°; C7-C8-C9-O10 9°", "delta_e_kj_per_mol": 0.0}
{"conformer": "2", "shape": "C1-C2-C4-C5 111°; C2-C4-C5-O6 96°; C4-C5-C7-C8 -176°; C5-C7-C8-C9 68°; C7-C8-C9-O10 16°", "delta_e_kj_per_mol": 0.6}
{"conformer": "3", "shape": "C1-C2-C4-C5 -8°; C2-C4-C5-O6 101°; C4-C5-C7-C8 178°; C5-C7-C8-C9 -68°; C7-C8-C9-O10 -18°", "delta_e_kj_per_mol": 2.3}
{"conformer": "4", "shape": "C1-C2-C4-C5 113°; C2-C4-C5-O6 98°; C4-C5-C7-C8 172°; C5-C7-C8-C9 -61°; C7-C8-C9-O10 158°", "delta_e_kj_per_mol": 5.7}
{"conformer": "5", "shape": "C1-C2-C4-C5 111°; C2-C4-C5-O6 -3°; C4-C5-C7-C8 177°; C5-C7-C8-C9 179°; C7-C8-C9-O10 -1°", "delta_e_kj_per_mol": 6.2}

C=C(C)CC(=O)CCCO:

{"conformer": "1", "shape": "C1-C2-C4-C5 110°; C2-C4-C5-O6 117°; C4-C5-C7-C8 106°; C5-C7-C8-C9 52°; C7-C8-C9-O10 48°; hydrogen bond O10-H···O6 2.11 Å", "delta_e_kj_per_mol": 0.0}
{"conformer": "2", "shape": "C1-C2-C4-C5 9°; C2-C4-C5-O6 -100°; C4-C5-C7-C8 -175°; C5-C7-C8-C9 81°; C7-C8-C9-O10 -53°; hydrogen bond O10-H···O6 2.12 Å", "delta_e_kj_per_mol": 0.4}
{"conformer": "3", "shape": "C1-C2-C4-C5 117°; C2-C4-C5-O6 124°; C4-C5-C7-C8 -166°; C5-C7-C8-C9 -71°; C7-C8-C9-O10 86°; hydrogen bond O10-H···O6 1.87 Å", "delta_e_kj_per_mol": 2.3}
{"conformer": "4", "shape": "C1-C2-C4-C5 115°; C2-C4-C5-O6 99°; C4-C5-C7-C8 167°; C5-C7-C8-C9 -72°; C7-C8-C9-O10 -60°", "delta_e_kj_per_mol": 3.9}
{"conformer": "5", "shape": "C1-C2-C4-C5 108°; C2-C4-C5-O6 92°; C4-C5-C7-C8 171°; C5-C7-C8-C9 178°; C7-C8-C9-O10 61°", "delta_e_kj_per_mol": 4.9}

C=C(C)CC(=O)CCCl:

{"conformer": "1", "shape": "C1-C2-C4-C5 112°; C2-C4-C5-O6 104°; C4-C5-C7-C8 152°; C5-C7-C8-Cl9 -71°", "delta_e_kj_per_mol": 0.0}
{"conformer": "2", "shape": "C1-C2-C4-C5 -110°; C2-C4-C5-O6 -97°; C4-C5-C7-C8 -172°; C5-C7-C8-Cl9 179°", "delta_e_kj_per_mol": 0.4}
{"conformer": "3", "shape": "C1-C2-C4-C5 113°; C2-C4-C5-O6 119°; C4-C5-C7-C8 -152°; C5-C7-C8-Cl9 72°", "delta_e_kj_per_mol": 2.4}
{"conformer": "4", "shape": "C1-C2-C4-C5 112°; C2-C4-C5-O6 -3°; C4-C5-C7-C8 178°; C5-C7-C8-Cl9 -179°", "delta_e_kj_per_mol": 3.1}
{"conformer": "5", "shape": "C1-C2-C4-C5 113°; C2-C4-C5-O6 -1°; C4-C5-C7-C8 -126°; C5-C7-C8-Cl9 67°", "delta_e_kj_per_mol": 3.3}

C=C(C)CC(=O)CCl:

{"conformer": "1", "shape": "C1-C2-C4-C5 106°; C2-C4-C5-O6 95°; C4-C5-C7-Cl8 -62°", "delta_e_kj_per_mol": 0.0}
{"conformer": "2", "shape": "C1-C2-C4-C5 -105°; C2-C4-C5-O6 -91°; C4-C5-C7-Cl8 65°", "delta_e_kj_per_mol": 0.2}
{"conformer": "3", "shape": "C1-C2-C4-C5 114°; C2-C4-C5-O6 -11°; C4-C5-C7-Cl8 -66°", "delta_e_kj_per_mol": 3.5}
{"conformer": "4", "shape": "C1-C2-C4-C5 -75°; C2-C4-C5-O6 115°; C4-C5-C7-Cl8 -57°", "delta_e_kj_per_mol": 4.9}

C=C(C)CC(=O)COC(F)(F)F:

{"conformer": "1", "shape": "C1-C2-C4-C5 104°; C2-C4-C5-O6 99°; C4-C5-C7-O8 -28°; C5-C7-O8-C9 168°; C7-O8-C9-F10 -62°", "delta_e_kj_per_mol": 0.0}
{"conformer": "2", "shape": "C1-C2-C4-C5 103°; C2-C4-C5-O6 96°; C4-C5-C7-O8 -28°; C5-C7-O8-C9 -88°; C7-O8-C9-F10 174°", "delta_e_kj_per_mol": 0.6}
{"conformer": "3", "shape": "C1-C2-C4-C5 38°; C2-C4-C5-O6 -113°; C4-C5-C7-O8 16°; C5-C7-O8-C9 -165°; C7-O8-C9-F10 -59°", "delta_e_kj_per_mol": 1.7}
{"conformer": "4", "shape": "C1-C2-C4-C5 112°; C2-C4-C5-O6 -5°; C4-C5-C7-O8 12°; C5-C7-O8-C9 -169°; C7-O8-C9-F10 -58°", "delta_e_kj_per_mol": 2.2}
{"conformer": "5", "shape": "C1-C2-C4-C5 116°; C2-C4-C5-O6 102°; C4-C5-C7-O8 174°; C5-C7-O8-C9 -93°; C7-O8-C9-F10 -68°", "delta_e_kj_per_mol": 4.5}